# Conformers, calculated (isolated molecules, atoms numbered as in the SMILES, hydrogens last, ±0.1 kcal/mol)

## O=[N+]([O-])/C=C\C=C\c1ccc(F)cc1

conformer	shape	relative energy (kcal/mol)
1	O1-N2-C4-C5 0°; C4-C5-C6-C7 -179°; C6-C7-C8-C9 177°	0.00
2	O1-N2-C4-C5 0°; C4-C5-C6-C7 -22°; C6-C7-C8-C9 176°	6.56

## O=[N+]([O-])/C=C/C=C/c1ccc([N+](=O)[O-])cc1

conformer	shape	relative energy (kcal/mol)
1	O1-N2-C4-C5 0°; C4-C5-C6-C7 -180°; C6-C7-C8-C9 -2°; C10-C11-N12-O13 180°	0.00
2	O1-N2-C4-C5 -178°; C4-C5-C6-C7 -30°; C6-C7-C8-C9 -12°; C10-C11-N12-O13 -2°	3.29

## O=[N+]([O-])/C=C/C=C\c1ccc([N+](=O)[O-])cc1

conformer	shape	relative energy (kcal/mol)
1	O1-N2-C4-C5 -2°; C4-C5-C6-C7 -176°; C6-C7-C8-C9 -142°; C10-C11-N12-O13 -179°	0.00
2	O1-N2-C4-C5 -180°; C4-C5-C6-C7 40°; C6-C7-C8-C9 47°; C10-C11-N12-O13 -179°	3.89